Computed electron affinities of radicals (isolated molecules, 298.15 K, machine-learned potential, ±0.5 kcal/mol):

radical	anion	electron affinity (kcal/mol)
[O]C(=O)CNS(=O)(=O)CC(F)(F)F	O=C([O-])CNS(=O)(=O)CC(F)(F)F	104.9
O=C(O)[CH]NS(=O)(=O)CC(F)(F)F	O=C(O)[CH-]NS(=O)(=O)CC(F)(F)F	60.8
O=C(O)C[N]S(=O)(=O)CC(F)(F)F	O=C(O)C[N-]S(=O)(=O)CC(F)(F)F	97.0
O=C(O)CNS(=O)(=O)[CH]C(F)(F)F	O=C(O)CNS(=O)(=O)[CH-]C(F)(F)F	81.1
[O]C(=O)CNS(=O)(=O)CC1CC1	O=C([O-])CNS(=O)(=O)CC1CC1	99.1
O=C(O)[CH]NS(=O)(=O)CC1CC1	O=C(O)[CH-]NS(=O)(=O)CC1CC1	50.0
O=C(O)C[N]S(=O)(=O)CC1CC1	O=C(O)C[N-]S(=O)(=O)CC1CC1	85.1
O=C(O)CNS(=O)(=O)[CH]C1CC1	O=C(O)CNS(=O)(=O)[CH-]C1CC1	60.9
[O]C(=O)CNS(=O)(=O)CCO	O=C([O-])CNS(=O)(=O)CCO	104.3
O=C(O)[CH]NS(=O)(=O)CCO	O=C(O)[CH-]NS(=O)(=O)CCO	57.6
O=C(O)C[N]S(=O)(=O)CCO	O=C(O)C[N-]S(=O)(=O)CCO	90.5
O=C(O)CNS(=O)(=O)[CH]CO	O=C(O)CNS(=O)(=O)[CH-]CO	65.5
[O]C(=O)CNS(=O)(=O)CCl	O=C([O-])CNS(=O)(=O)CCl	103.2
O=C(O)[CH]NS(=O)(=O)CCl	O=C(O)[CH-]NS(=O)(=O)CCl	56.6
O=C(O)C[N]S(=O)(=O)CCl	O=C(O)C[N-]S(=O)(=O)CCl	95.0
O=C(O)CNS(=O)(=O)[CH]Cl	O=C(O)CNS(=O)(=O)[CH-]Cl	64.5
[O]C(=O)CNS(=O)(=O)CF	O=C([O-])CNS(=O)(=O)CF	102.1
O=C(O)[CH]NS(=O)(=O)CF	O=C(O)[CH-]NS(=O)(=O)CF	53.9
O=C(O)C[N]S(=O)(=O)CF	O=C(O)C[N-]S(=O)(=O)CF	95.6
O=C(O)CNS(=O)(=O)[CH]F	O=C(O)CNS(=O)(=O)[CH-]F	59.2
[O]C(=O)CNS(=O)(=O)CO	O=C([O-])CNS(=O)(=O)CO	111.6
O=C(O)[CH]NS(=O)(=O)CO	O=C(O)[CH-]NS(=O)(=O)CO	63.5
O=C(O)C[N]S(=O)(=O)CO	O=C(O)C[N-]S(=O)(=O)CO	93.0
O=C(O)CNS(=O)(=O)[CH]O	O=C(O)CNS(=O)(=O)[CH-]O	52.1
[O]C(=O)CNS(=O)(=O)CS	O=C([O-])CNS(=O)(=O)CS	99.5
O=C(O)[CH]NS(=O)(=O)CS	O=C(O)[CH-]NS(=O)(=O)CS	53.7
O=C(O)C[N]S(=O)(=O)CS	O=C(O)C[N-]S(=O)(=O)CS	91.4
O=C(O)CNS(=O)(=O)[CH]S	O=C(O)CNS(=O)(=O)[CH-]S	64.7
O=C(O)CNS(=O)(=O)C[S]	O=C(O)CNS(=O)(=O)C[S-]	74.1
[O]C(=O)CNS(=O)(=O)C[N+](=O)[O-]	O=C([O-])CNS(=O)(=O)C[N+](=O)[O-]	106.0
O=C(O)[CH]NS(=O)(=O)C[N+](=O)[O-]	O=C(O)[CH-]NS(=O)(=O)C[N+](=O)[O-]	62.1
O=C(O)C[N]S(=O)(=O)C[N+](=O)[O-]	O=C(O)C[N-]S(=O)(=O)C[N+](=O)[O-]	104.0